**Calculated bonds broken and formed (isolated molecules, 298.15 K, bond dissociation enthalpies in kcal/mol, ±0.6 kcal/mol)**

CC(=O)Nc1ccc(C2CC2)nn1 + [H][H] -> O=CNc1ccc(C2CC2)nn1 + C: ΔH -6.2 kcal/mol
  broken: C-C in CC(=O)Nc1ccc(C2CC2)nn1 89.1, H-H in [H][H] 104.1
  formed: C-H in O=CNc1ccc(C2CC2)nn1 94.7, C-H in C 104.7